**Enthalpies of isomers (computed, gas phase, 298.15 K, from a machine-learned potential, ±0.3 kcal/mol)**

C4H3N3

isomer               relative enthalpy (kcal/mol)
N#Cc1c[nH]cn1        0.0
N#Cc1cnc[nH]1        0.7
N#Cc1ncc[nH]1        2.5
N#Cc1cc[nH]n1        11.9
N#Cc1ccn[nH]1        12.9
N#CCC(=N)C#N         20.3
N#C/C=C\C=[N+]=[N-]  44.4
C#C/C=C/N=[N+]=[N-]  84.6

C10H17N

isomer                   relative enthalpy (kcal/mol)
C=C(C)/C(=C/N(C)C)C1CC1  0.0
C=C(C)/C(=C\N(C)C)C1CC1  2.6

C12H23BrN2O

isomer                                           relative enthalpy (kcal/mol)
CN[C@@]12C[C@@H](CBr)C[C@@H](N(C)C)C[C@]1(C)O2   0.0
CN[C@@]12C[C@H](CBr)C[C@@H](N(C)C)C[C@]1(C)O2    0.8
CN[C@@]12C[C@@H](CBr)C[C@@H](N(C)C)C[C@@]1(C)O2  20.1
CN[C@@]12C[C@H](CBr)C[C@@H](N(C)C)C[C@@]1(C)O2   22.3

C13H18NO2PS2

isomer                                              relative enthalpy (kcal/mol)
CP(C)[C@@H]1[C@@H]2SC[C@@H]2C[C@@H]1Oc1cscc1C(N)=O  0.0
CP(C)[C@@H]1[C@@H]2SC[C@@H]2C[C@H]1Oc1cscc1C(N)=O   1.9
CP(C)[C@@H]1[C@H]2SC[C@@H]2C[C@@H]1Oc1cscc1C(N)=O   18.5
CP(C)[C@@H]1[C@@H]2SC[C@H]2C[C@@H]1Oc1cscc1C(N)=O   19.4